**Bond strengths (calculated, isolated molecules, 298.15 K, from a machine-learned potential, ±2 kJ/mol)**

CC(=O)NC(C)CCN(C)C

bond: radicals formed; bond dissociation enthalpy (kJ/mol)
N-H: CC(=O)[N]C(C)CCN(C)C + [H] (hydrogen atom); 446.9
C-H: [CH2]C(CCN(C)C)NC(C)=O + [H] (hydrogen atom); 427.7
C-H: CC(=O)NC(C)[CH]CN(C)C + [H] (hydrogen atom); 412.9
C-N: C[C]=O (acetyl radical) + CC([NH])CCN(C)C; 411.8
C-H: [CH2]C(=O)NC(C)CCN(C)C + [H] (hydrogen atom); 411.4
C-N: CC([NH])=O + C[CH]CCN(C)C; 410.2
C-H: [CH2]N(C)CCC(C)NC(C)=O + [H] (hydrogen atom); 392.6
C-H: C[C](CCN(C)C)NC(C)=O + [H] (hydrogen atom); 389.5
C-H: CC(=O)NC(C)C[CH]N(C)C + [H] (hydrogen atom); 387.8
C-C: [CH3] (methyl radical) + CC(CCN(C)C)N[C]=O; 367.7
C-C: C[CH]NC(C)=O + [CH2]CN(C)C; 357.1
C-C: [CH2]C(C)NC(C)=O + [CH2]N(C)C; 350.0
C-C: CC(=O)N[CH]CCN(C)C + [CH3] (methyl radical); 344.7
C-N: [CH2]CC(C)NC(C)=O + C[N]C; 340.1
C-N: C[N]CCC(C)NC(C)=O + [CH3] (methyl radical); 326.5

Fc1cnccc1-c1ccccc1

C-F: [F] (fluorine atom) + [c]1cnccc1-c1ccccc1; 519.8
C-C: Fc1[c]ccnc1 + [c]1ccccc1 (phenyl radical); 498.3
C-H: Fc1cnccc1-c1cc[c]cc1 + [H] (hydrogen atom); 472.8
C-H: Fc1cnc[c]c1-c1ccccc1 + [H] (hydrogen atom); 472.8
C-H: Fc1cnccc1-c1c[c]ccc1 + [H] (hydrogen atom); 472.1
C-H: Fc1cnccc1-c1[c]cccc1 + [H] (hydrogen atom); 471.4
C-H: Fc1cn[c]cc1-c1ccccc1 + [H] (hydrogen atom); 454.1
C-H: Fc1[c]nccc1-c1ccccc1 + [H] (hydrogen atom); 452.6

O=Cc1cc(S)n[nH]1

C-H: O=Cc1[c]c(S)n[nH]1 + [H] (hydrogen atom); 508.4
C-C: [CH]=O (formyl radical) + Sc1c[c][nH]n1; 443.5
N-H: O=CC1=CC(S)=N[N]1 + [H] (hydrogen atom); 418.8
C-S: O=Cc1c[c]n[nH]1 + [SH] (sulfanyl radical); 386.7
C-H: O=[C]c1cc(S)n[nH]1 + [H] (hydrogen atom); 386.6
S-H: O=Cc1cc([S])n[nH]1 + [H] (hydrogen atom); 340.6

CC(C)C1C=CCCC1CO

C-H: CC(C)C1C=[C]CCC1CO + [H] (hydrogen atom); 457.0
C-H: CC(C)C1[C]=CCCC1CO + [H] (hydrogen atom); 453.0
O-H: CC(C)C1C=CCCC1C[O] + [H] (hydrogen atom); 436.1
C-H: [CH2]C(C)C1C=CCCC1CO + [H] (hydrogen atom); 423.1
C-H: CC(C)C1C=CC[CH]C1CO + [H] (hydrogen atom); 411.1
C-H: CC(C)C1C=CCC[C]1CO + [H] (hydrogen atom); 403.7
C-H: C[C](C)C1C=CCCC1CO + [H] (hydrogen atom); 400.6
C-H: CC(C)C1C=CCCC1[CH]O + [H] (hydrogen atom); 395.3
C-O: [CH2]C1CCC=CC1C(C)C + [OH] (hydroxyl radical); 390.3
C-C: [CH3] (methyl radical) + C[CH]C1C=CCCC1CO; 364.2
C-C: CC(C)C1[CH]CCC=C1 + [CH2]O; 351.6
C-H: CC(C)C1C=C[CH]CC1CO + [H] (hydrogen atom); 350.5
C-H: CC(C)[C]1C=CCCC1CO + [H] (hydrogen atom); 340.6
C-C: C[CH]C (isopropyl radical) + OCC1[CH]C=CCC1; 290.3